Geometry and vibrations (calculated, isolated molecules, Å, at the energy minimum)

**NC(=O)N1C[C@H](CCn2ccnc2)C[C@H]2N[C@@H]3NCNC[C@@]321, C14H23N7O**

45
C14H23N7O
C -0.8916 2.2089 1.9077
C -0.2745 -1.8549 -1.2482
C 0.9469 -0.4110 -0.2747
C 0.1010 -0.3578 -1.5825
N -1.0604 0.5122 -1.4944
N 0.9530 -1.2979 -3.7009
C 1.1840 1.2920 4.2298
C -1.1211 1.5891 -0.5161
H 1.9518 0.1916 -2.5589
H -1.7722 2.8003 1.6440
C -0.6676 1.1202 0.8579
N 1.2121 -0.9602 4.1486
H -0.4991 2.4373 -0.8326
H -2.0253 1.0309 3.3081
H 0.9329 -2.4332 0.3669
N 0.3039 -2.9090 -2.0589
N -2.0092 -0.6050 -3.3149
O -3.1018 1.1132 -2.3164
H 1.2040 0.3489 1.6899
C 0.9374 -0.1039 -2.8554
C -2.1102 0.4004 -2.3773
H 1.3925 2.3397 4.3521
C 1.9379 0.1694 4.4427
H -2.1542 1.9244 -0.5039
H -1.3496 -2.0154 -1.2097
H 2.2504 -2.2294 -2.2963
H -2.7243 -0.5297 -4.0163
C 1.3755 -2.4599 -2.9182
H -1.1104 -0.9428 -3.6358
C 0.0362 -0.5145 3.7666
H 1.5757 -1.1535 -4.4852
H -1.2669 0.2422 1.1201
H -1.3022 2.4700 4.0157
H 2.9509 0.1100 4.7998
H -0.7905 -1.1213 3.4371
C -1.1338 1.6575 3.3093
H 0.4996 0.7213 -3.4166
H -0.4261 -3.3009 -2.6390
N -0.0417 0.8412 3.8038
H 2.0035 -0.5225 -0.5364
H 1.6456 -3.2665 -3.5955
C 0.7900 0.6951 0.7425
N 0.3097 -1.6871 0.0880
H 1.3808 1.5634 0.4291
H -0.0425 2.8973 1.9247

Vibrational wavenumbers, cm⁻¹: 26, 36, 48, 76, 88, 99, 113, 146, 150, 175, 191, 221, 260, 281, 299, 335, 354, 364, 381, 406, 425, 441, 487, 496, 522, 532, 552, 586, 616, 636, 641, 647, 668, 672, 697, 737, 756, 778, 794, 808, 828, 854, 871, 873, 901, 904, 916, 919, 939, 954, 956, 1006, 1018, 1039, 1056, 1064, 1073, 1089, 1095, 1104, 1112, 1126, 1135, 1140, 1147, 1154, 1176, 1190, 1194, 1204, 1234, 1250, 1254, 1266, 1280, 1293, 1304, 1311, 1318, 1321, 1323, 1344, 1360, 1370, 1380, 1386, 1393, 1399, 1410, 1418, 1423, 1436, 1437, 1452, 1466, 1477, 1487, 1496, 1509, 1513, 1517, 1522, 1538, 1546, 1666, 1737, 2971, 2973, 2978, 3004, 3017, 3023, 3033, 3056, 3072, 3084, 3096, 3100, 3110, 3115, 3131, 3252, 3253, 3275, 3472, 3527, 3534, 3544, 3674
Zero-point energy: 245.5 kcal/mol
Entropy at 298.15 K (vibrations below 60 cm^-1 counted as 60): 583.7 J/(mol K)
Rotational constants (GHz): 0.520, 0.191, 0.157

**NC(=O)N1C[C@]1(N)[C@@H](OCc1ccccc1)c1ncon1, C13H15N5O3**

36
C13H15N5O3
H 0.8411 2.4634 -2.5532
H 1.7972 -3.4622 1.6055
O 4.2304 -1.3724 0.1985
H -3.3620 -1.6893 -0.3599
N 2.7049 -1.0452 -1.3622
H -1.0719 -0.2134 -1.5808
C 0.6435 -1.4433 0.0446
N 2.9902 -1.5964 0.8059
C -1.5627 2.2259 -0.1783
N 0.8115 -3.4848 1.3777
C -2.1038 -1.3668 1.1723
H 0.2450 4.8556 -2.3619
N -1.0768 -2.0563 1.8279
C -0.2218 0.3729 -1.2183
C -0.0352 -1.3334 2.5442
H 0.2099 -1.7336 3.5176
O -2.6533 -0.3874 1.6215
C 3.9605 -1.0523 -1.0647
H 4.7984 -0.8378 -1.7051
C 0.0693 2.7754 -1.8612
H -1.5001 5.5675 -0.7585
H -2.0602 1.4892 0.4395
N -2.4585 -1.9641 -0.0152
C -0.5785 1.8215 -1.0819
O 0.1428 -0.1278 0.0737
H -0.0454 -0.2576 2.4379
H 0.6108 0.2536 -1.9128
H 0.3245 -4.0076 2.0929
H -2.6469 3.8795 0.6422
C -1.8876 3.5715 -0.0629
C -1.2424 4.5217 -0.8505
C -0.2639 4.1225 -1.7519
H -2.2321 -2.9388 -0.1137
H 0.2115 -2.0048 -0.7901
C 0.2782 -2.1543 1.3346
C 2.1334 -1.3909 -0.1535

Vibrational wavenumbers, cm⁻¹: 25, 31, 37, 55, 74, 102, 108, 120, 138, 156, 181, 214, 248, 280, 317, 328, 341, 356, 391, 410, 412, 465, 465, 483, 509, 551, 562, 623, 628, 629, 641, 712, 726, 745, 762, 788, 825, 847, 862, 868, 900, 913, 929, 937, 966, 970, 983, 995, 1011, 1016, 1018, 1021, 1042, 1051, 1083, 1112, 1123, 1130, 1147, 1150, 1166, 1173, 1205, 1218, 1249, 1263, 1268, 1297, 1315, 1332, 1360, 1368, 1380, 1408, 1426, 1442, 1490, 1506, 1519, 1525, 1538, 1595, 1630, 1635, 1642, 1658, 1785, 3018, 3035, 3084, 3134, 3171, 3180, 3188, 3196, 3206, 3237, 3278, 3509, 3580, 3602, 3702
Zero-point energy: 178.7 kcal/mol
Entropy at 298.15 K (vibrations below 60 cm^-1 counted as 60): 583.1 J/(mol K)
Rotational constants (GHz): 0.404, 0.254, 0.174

**NC(=O)N1C[C@]1(S)C(=O)N(CCO)[C@H]1CCN1, C9H16N4O3S**

33
C9H16N4O3S
H 1.7743 3.8400 -1.3874
O -0.1330 2.2176 -1.5529
C -2.4115 -2.2264 0.9877
H 0.0410 -1.9625 -0.6117
H 0.5035 0.3134 2.6668
H -0.5766 -2.4973 2.2569
C 1.5914 -0.3034 -1.2959
C -0.5426 -1.5738 0.2163
C -0.8431 1.6421 1.6424
N 1.5523 0.7768 -2.3160
H -2.8744 -1.6912 1.8188
C -0.9514 -2.6490 1.2484
H -1.4165 1.8788 -0.1892
H -1.1013 -0.3649 2.3551
N 0.1737 -0.4222 0.7301
O 1.9422 0.9886 0.6418
H -1.2905 2.0340 2.5568
C 1.0323 2.0251 -1.8548
C 1.2464 0.1265 0.1182
C -0.3044 0.2457 1.9378
H 0.7117 -0.9818 -3.2073
H 2.9316 2.7021 -1.9908
C 0.5789 -0.3135 -2.3682
H 3.7202 -0.7769 -0.5085
O -1.8407 1.6163 0.6378
H -0.4399 -0.0734 -2.0931
N 1.9770 2.9798 -1.8613
H -3.0836 -3.0173 0.6620
N -1.9585 -1.3489 -0.1197
H -2.2325 -0.3772 -0.0188
H -0.0231 2.2967 1.3526
S 2.9534 -1.4470 -1.3790
H -0.7063 -3.6568 0.9250

Vibrational wavenumbers, cm⁻¹: 41, 57, 73, 95, 106, 115, 142, 151, 165, 181, 186, 208, 264, 267, 283, 286, 336, 360, 386, 399, 423, 454, 475, 546, 558, 562, 594, 633, 656, 739, 741, 754, 775, 788, 853, 863, 874, 903, 904, 932, 952, 976, 1016, 1045, 1054, 1073, 1081, 1105, 1112, 1128, 1142, 1159, 1173, 1192, 1217, 1229, 1262, 1278, 1280, 1314, 1336, 1343, 1373, 1391, 1402, 1408, 1439, 1451, 1472, 1491, 1495, 1500, 1513, 1536, 1623, 1694, 1761, 2692, 3039, 3053, 3068, 3091, 3100, 3112, 3126, 3129, 3139, 3151, 3229, 3497, 3611, 3728, 3747
Zero-point energy: 168.2 kcal/mol
Entropy at 298.15 K (vibrations below 60 cm^-1 counted as 60): 553.6 J/(mol K)
Rotational constants (GHz): 0.585, 0.394, 0.304

**NC(=O)N1C[C@]1(S)C(=O)N(CCO)[C@@H]1CCN1, C9H16N4O3S**

33
C9H16N4O3S
H 0.2233 -1.6708 0.0318
H -0.8605 -2.5411 -3.3416
H -0.6048 2.7011 -2.7877
H -0.0849 2.1984 4.0366
H 0.9188 2.1793 -1.0440
C 0.4507 1.3341 -1.5421
H -1.5657 2.0537 -1.4575
C -0.5194 -2.4641 -2.3130
N -1.2275 -1.4275 -1.5152
C -0.8280 1.7956 -2.2241
O 2.4675 0.9367 2.7481
H 0.4619 -2.1017 2.7664
H -1.9431 -1.7534 -0.8767
C 0.0563 -1.0753 -0.8627
C -0.2893 -0.2251 1.8505
H -2.5293 0.4459 1.7886
C -0.0263 0.7754 0.7385
N 0.3613 0.0100 3.1459
H -0.5290 -3.4489 -1.8435
C 0.7954 -1.7062 -2.0547
H 0.9894 -0.9935 -2.8492
N 0.9066 2.1185 3.9056
H 1.6894 -2.2781 -1.8291
H 1.4264 2.9685 3.7845
H 1.7278 -1.0850 1.8817
H 1.1415 0.9423 -2.2849
C 0.7537 -1.1466 2.3509
H -1.5285 0.0460 -2.6457
O -0.1009 1.9645 1.0047
N 0.2470 0.3096 -0.5124
O -1.3395 0.8602 -3.1463
S -1.9912 -0.7763 1.8974
C 1.3508 1.0540 3.1990

Vibrational wavenumbers, cm⁻¹: 37, 42, 56, 64, 73, 114, 123, 144, 149, 162, 202, 221, 258, 268, 290, 299, 354, 374, 426, 441, 449, 453, 493, 518, 528, 573, 609, 637, 718, 753, 761, 762, 788, 831, 856, 865, 897, 899, 905, 954, 972, 983, 1005, 1017, 1052, 1062, 1099, 1113, 1122, 1132, 1136, 1148, 1156, 1185, 1221, 1236, 1262, 1271, 1272, 1321, 1340, 1354, 1365, 1369, 1389, 1405, 1411, 1467, 1475, 1495, 1497, 1505, 1509, 1535, 1630, 1709, 1792, 2690, 3015, 3048, 3084, 3097, 3105, 3110, 3118, 3124, 3144, 3176, 3219, 3518, 3528, 3604, 3732
Zero-point energy: 168.2 kcal/mol
Entropy at 298.15 K (vibrations below 60 cm^-1 counted as 60): 561.6 J/(mol K)
Rotational constants (GHz): 0.684, 0.302, 0.273

**NC(=O)N1C[C@H]2CCCCC[C@H]2C[C@@H]1SC1(S(N)(=O)=O)SCCS1, C14H25N3O3S4**

49
C14H25N3O3S4
C 0.2870 -0.0702 -1.0264
C 2.8508 2.4331 2.6394
C 3.6454 1.2717 3.2397
H -2.7440 0.7162 -5.2713
H 3.4533 3.3375 2.7423
H 1.9369 2.6105 3.2131
H -1.1256 0.1509 1.2625
C -2.4743 -0.0283 -1.9876
S -2.1136 -0.6818 -3.6583
S -2.8403 -1.4189 -0.8911
H 0.5633 -0.5666 -1.9464
O -3.2356 -1.4446 -4.1009
C -0.2435 -0.4920 1.3223
S -1.1405 1.0454 -1.4062
H 4.5047 1.0841 2.5883
C -5.0854 -0.0076 -1.1879
C 2.8828 -0.0346 3.4405
H 1.7932 -1.5741 2.4147
H 1.5479 1.6642 -1.3082
C 2.5297 2.2395 1.1562
C 2.1467 -0.5623 2.2103
H 0.0143 -2.4172 -2.1891
H 0.4138 2.1063 0.8272
H 0.5962 0.7978 2.7547
H -0.4636 -1.3285 1.9783
C 0.2145 -2.3966 -0.1367
H 3.3957 1.7584 0.6902
N -0.0031 -1.0376 -0.0054
C -4.6037 -1.4407 -1.2846
H 2.4332 3.2122 0.6689
C 0.9453 0.3158 1.8362
S -3.9493 1.0373 -2.1397
C 1.2714 1.4246 0.8256
H 2.3339 0.2486 -0.6270
H 4.0549 1.5811 4.2039
O -0.8049 -1.2703 -3.6204
H -4.7591 -1.8524 -2.2780
H 3.5873 -0.7918 3.7910
H -6.0707 0.1166 -1.6362
H -5.1054 0.3296 -0.1545
H -1.0968 0.9001 -4.8648
H -5.0787 -2.0749 -0.5365
N 0.4811 -2.8538 -1.4080
H 0.4645 -3.8590 -1.4317
C 1.4242 0.8539 -0.5859
N -2.0291 0.6676 -4.5635
O 0.2029 -3.1436 0.8278
H 2.1506 0.0975 4.2431
H 2.8419 -0.6528 1.3701

Vibrational wavenumbers, cm⁻¹: 32, 44, 52, 62, 83, 90, 106, 109, 121, 130, 147, 164, 172, 198, 214, 232, 237, 247, 255, 270, 285, 300, 312, 322, 354, 374, 378, 403, 416, 424, 432, 438, 443, 473, 494, 511, 520, 523, 526, 568, 602, 632, 643, 658, 697, 704, 720, 748, 776, 781, 801, 817, 822, 830, 862, 869, 876, 897, 919, 921, 958, 972, 980, 990, 1002, 1003, 1026, 1042, 1070, 1077, 1093, 1102, 1124, 1132, 1137, 1147, 1162, 1174, 1178, 1190, 1209, 1224, 1248, 1254, 1267, 1277, 1290, 1306, 1319, 1321, 1322, 1331, 1357, 1372, 1378, 1381, 1384, 1387, 1396, 1400, 1402, 1418, 1432, 1468, 1471, 1478, 1483, 1488, 1488, 1493, 1496, 1502, 1510, 1578, 1655, 1746, 3004, 3010, 3012, 3014, 3018, 3024, 3026, 3030, 3039, 3058, 3062, 3065, 3068, 3071, 3074, 3075, 3079, 3125, 3145, 3148, 3186, 3540, 3563, 3670, 3689
Zero-point energy: 254.4 kcal/mol
Entropy at 298.15 K (vibrations below 60 cm^-1 counted as 60): 683.2 J/(mol K)
Rotational constants (GHz): 0.367, 0.115, 0.110